**Calculated reaction enthalpies from bond strengths (gas phase, 298.15 K, bond dissociation enthalpies in kJ/mol, ±2 kJ/mol)**

CS(=O)(=O)c1ncccc1F + CCl -> CF + CS(=O)(=O)c1ncccc1Cl; broken F-C in CS(=O)(=O)c1ncccc1F 518, C-Cl in CCl 350; formed F-C in CF 461, C-Cl in CS(=O)(=O)c1ncccc1Cl 396; ΔH 868 - 857 = 11 kJ/mol